Distorted molecules, calculated positions (Å), displacements from the relaxed shape (Å), forces (kJ/mol/Å, ±0.9) and work on the way back, half of force times distance (kJ/mol). Atoms in the order of the SMILES, hydrogens last

C=C(C)/C=C(/C(=O)O)C1CC1

atom x y z dx dy dz Fx Fy Fz work
C1 0.503 -0.295 -2.255 0.000 0.000 0.000 8.6 24.0 -13.7 0.0
C2 -0.202 -1.032 -1.390 0.000 0.000 0.000 12.1 -4.7 81.0 0.0
C3 -1.353 -1.892 -1.826 0.000 0.000 0.000 -5.6 -9.0 2.5 0.0
C4 0.141 -1.116 0.035 0.000 0.000 0.000 137.1 337.0 210.6 0.0
C5 0.670 0.171 1.099 0.122 0.297 0.245 -478.1 -1421.6 -694.1 325.3
C6 0.959 -0.461 2.243 0.000 0.000 0.000 100.8 39.8 340.3 0.0
O7 1.482 0.320 2.999 0.000 0.000 0.000 143.9 55.3 297.7 0.0
O8 0.711 -1.742 2.606 0.000 0.000 0.000 -20.7 11.0 -76.0 0.0
C9 0.663 1.314 0.512 0.000 0.000 0.000 129.6 793.4 -150.1 0.0
C10 -0.230 2.294 1.221 0.000 0.000 0.000 -14.8 143.6 -14.9 0.0
C11 -0.430 2.014 -0.241 0.000 0.000 0.000 -35.1 -55.6 24.5 0.0
H12 0.254 -0.287 -3.307 0.000 0.000 0.000 2.2 -1.7 -1.9 0.0
H13 1.348 0.296 -1.933 0.000 0.000 0.000 -0.4 0.7 -0.2 0.0
H14 -2.272 -1.595 -1.317 0.000 0.000 0.000 1.3 0.2 -1.3 0.0
H15 -1.513 -1.821 -2.899 0.000 0.000 0.000 0.3 0.6 -3.7 0.0
H16 -1.170 -2.937 -1.570 0.000 0.000 0.000 -0.6 2.7 -1.6 0.0
H17 0.042 -2.102 0.473 0.000 0.000 0.000 -7.5 13.1 25.0 0.0
H18 1.039 -1.817 3.509 0.000 0.000 0.000 7.5 18.5 -4.5 0.0
H19 1.672 1.666 0.336 0.000 0.000 0.000 7.9 62.3 -20.2 0.0
H20 -0.955 1.884 1.908 0.000 0.000 0.000 8.7 -10.8 -1.9 0.0
H21 0.199 3.238 1.520 0.000 0.000 0.000 -11.3 8.4 -2.0 0.0
H22 -0.144 2.771 -0.955 0.000 0.000 0.000 16.0 -7.6 3.3 0.0
H23 -1.290 1.426 -0.524 0.000 0.000 0.000 -1.8 0.1 0.9 0.0

Sum of the work: 325.3 kJ/mol. Energy above the relaxed shape: 404.3 kJ/mol

O=C(C[C@@H]1CO1)SCc1ccc(C(F)(F)F)cc1

atom x y z dx dy dz Fx Fy Fz work
O1 0.302 0.662 1.878 -0.012 -0.013 -0.017 209.2 21.0 -98.4 0.6
C2 1.387 0.317 1.386 0.040 0.077 -0.060 -312.6 -207.7 122.7 17.9
C3 2.680 0.993 1.473 0.041 -0.037 0.046 -28.1 -75.2 -596.0 12.9
C4 2.736 1.731 2.619 -0.092 -0.058 -0.089 422.6 378.1 718.5 62.4
C5 4.153 2.093 3.244 -0.015 -0.025 0.059 -56.5 -147.7 -209.2 3.9
O6 3.370 1.010 3.797 -0.052 -0.037 0.023 11.9 107.9 -130.0 3.8
S7 1.604 -1.290 0.693 0.104 0.076 -0.031 -174.5 -86.6 -52.7 11.5
C8 -0.313 -1.907 0.751 -0.081 -0.008 -0.052 465.0 -241.3 680.1 35.5
C9 -1.053 -1.495 -0.297 0.001 -0.102 0.049 -101.2 21.2 -556.1 14.8
C10 -1.865 -0.398 -0.126 0.013 -0.119 0.064 -188.6 428.3 -155.6 31.7
C11 -2.550 0.281 -1.228 0.088 0.095 0.026 324.1 -709.2 -19.9 19.7
C12 -2.595 -0.484 -2.480 -0.020 -0.023 0.004 -75.2 322.9 260.4 2.4
C13 -3.438 0.041 -3.559 -0.044 -0.032 0.062 185.0 85.2 -384.4 17.3
F14 -4.686 0.292 -3.204 -0.021 0.007 0.053 81.3 -6.1 -78.1 2.9
F15 -3.380 -0.802 -4.770 0.032 -0.046 -0.102 -77.5 201.5 309.5 21.7
F16 -2.789 1.276 -4.035 0.132 0.027 0.024 -201.0 -236.3 102.0 15.2
C17 -1.786 -1.498 -2.645 -0.031 0.071 0.010 498.3 -724.2 -145.6 34.2
C18 -0.835 -2.145 -1.589 0.164 -0.115 -0.004 -1258.4 1724.6 174.6 202.7
H19 3.502 0.262 1.260 0.013 -0.109 0.008 -52.7 82.5 57.0 4.6
H20 2.595 1.644 0.500 0.029 -0.082 -0.087 54.4 -59.2 154.0 3.5
H21 2.007 2.431 3.045 0.011 0.021 0.033 -22.9 -69.2 -94.6 2.4
H22 4.340 2.971 3.877 0.027 -0.007 0.052 -44.1 -42.9 -23.5 1.1
H23 5.065 1.795 2.574 0.039 -0.010 -0.029 -164.8 32.7 140.9 5.4
H24 -0.254 -3.028 0.823 -0.062 -0.041 0.014 42.6 98.8 -6.6 3.4
H25 -0.490 -1.535 1.845 0.135 0.017 0.089 -33.2 -41.5 -220.4 12.4
H26 -1.868 0.200 0.826 0.045 -0.026 0.061 9.2 -114.2 -79.5 0.7
H27 -3.231 0.977 -1.139 0.050 -0.068 -0.009 -278.6 375.4 92.4 20.1
H28 -1.746 -2.118 -3.675 -0.033 -0.046 -0.066 -32.6 174.0 228.8 11.0
H29 -0.398 -2.876 -1.666 -0.037 0.019 0.048 799.0 -1292.8 -190.5 31.6

Sum of the work: 607.5 kJ/mol. Energy above the relaxed shape: 586.7 kJ/mol